## Proton affinities of CC(=O)NCNS(=O)(=O)c1cccc(C)c1 (calculated, isolated molecules, 298.15 K, from a machine-learned potential, ±3 kJ/mol)

| ion formed | atom | proton affinity (kJ/mol) |
| --- | --- | --- |
| CC(=[OH+])NCNS(=O)(=O)c1cccc(C)c1 | O | 920.4 |